A relaxed molecule, calculated positions (Å). Atoms in the order of the SMILES, hydrogens last

**C=C[C@@H](CC#N)O/C=C\C(=C)C**

25
C=C[C@@H](CC#N)O/C=C\C(=C)C
C 1.838 0.774 -3.150
C 1.802 0.853 -1.821
C 1.387 -0.284 -0.940
C 2.520 -0.701 -0.009
C 2.136 -1.837 0.826
N 1.825 -2.745 1.470
O 0.317 0.089 -0.080
C -0.887 0.244 -0.706
C -2.057 0.325 -0.061
C -2.331 0.238 1.372
C -3.596 0.394 1.794
C -1.218 -0.035 2.342
H 1.561 -0.138 -3.663
H 2.149 1.611 -3.756
H 2.071 1.772 -1.311
H 1.085 -1.139 -1.554
H 3.399 -0.969 -0.595
H 2.782 0.139 0.634
H -0.840 0.327 -1.785
H -2.914 0.479 -0.704
H -4.399 0.587 1.096
H -3.846 0.333 2.843
H -1.610 -0.083 3.355
H -0.458 0.744 2.294
H -0.719 -0.976 2.114

Bonds of each atom but hydrogen, with their lengths:
C1: C2 1.332, H13 1.082, H14 1.079
C2: C1 1.332, C3 1.497, H15 1.085
C3: C2 1.497, C4 1.525, O7 1.423, H16 1.095
C4: C3 1.525, C5 1.461, H17 1.090, H18 1.090
C5: C4 1.461, N6 1.156
N6: C5 1.156
O7: C3 1.423, C8 1.366
C8: O7 1.366, C9 1.338, H19 1.083
C9: C8 1.338, C10 1.462, H20 1.082
C10: C9 1.462, C11 1.343, C12 1.501
C11: C10 1.343, H21 1.081, H22 1.080
C12: C10 1.501, H23 1.087, H24 1.089, H25 1.089

Double bonds: C1=C2, C8=C9, C10=C11
Triple bond: C5#N6